Isomers of C7H12N2O3 (calculated, isolated molecules, 298.15 K, ±0.01 eV)

isomer: ΔH relative to the lowest isomer listed (eV)
- C=C(CO/C=C\[N+](=O)[O-])N(C)C: 0.108
- C=C(CO/C=C/[N+](=O)[O-])N(C)C: 0.000